Computed bonds broken and formed (isolated molecules, 298.15 K, bond dissociation enthalpies in kJ/mol, machine-learned potential, ±2 kJ/mol)

CC(C)(C)CN=CCC1CC1 + S → CC(C)(C)CS + N=CCC1CC1
Broken: C-N in CC(C)(C)CN=CCC1CC1 319.9, S-H in S 380.5
Formed: C-S in CC(C)(C)CS 316.1, N-H in N=CCC1CC1 374.3
ΔH = 700.4 - 690.4 = 10.0 kJ/mol

CC(C)(C)CN=CCC=O + F → CC(C)(C)CF + N=CCC=O
Broken: C-N in CC(C)(C)CN=CCC=O 324.0, F-H in F 570.3
Formed: C-F in CC(C)(C)CF 477.7, N-H in N=CCC=O 378.4
ΔH = 894.3 - 856.1 = 38.2 kJ/mol

CC(C)(C)CN=CCCN + N → NCN + CC=NCC(C)(C)C
Broken: C-C in CC(C)(C)CN=CCCN 304.5, N-H in N 448.6
Formed: C-N in NCN 342.5, C-H in CC=NCC(C)(C)C 380.1
ΔH = 753.1 - 722.6 = 30.5 kJ/mol

CC(C)CC=NCBr + OO → CO + CC(O)CC=NCBr
Broken: C-C in CC(C)CC=NCBr 370.4, O-O in OO 209.5
Formed: C-O in CO 384.1, C-O in CC(O)CC=NCBr 410.8
ΔH = 579.9 - 794.9 = -215.0 kJ/mol

CC(C)CC=NCC(C)C + C → CCC(C)C + C=NCC(C)C
Broken: C-C in CC(C)CC=NCC(C)C 378.4, C-H in C 438.0
Formed: C-C in CCC(C)C 373.1, C-H in C=NCC(C)C 404.3
ΔH = 816.4 - 777.4 = 39.0 kJ/mol